# Computed reaction enthalpies from bond strengths (isolated molecules, 298.15 K, bond dissociation enthalpies in kJ/mol, ±2 kJ/mol)

CC(C)(C)c1cc(Cc2ccccc2)[nH]n1 + chloromethane (CCl) -> toluene (Cc1ccccc1) + CC(C)(C)c1cc(CCl)[nH]n1; broken C-C in CC(C)(C)c1cc(Cc2ccccc2)[nH]n1 378.5, C-Cl in chloromethane (CCl) 349.7; formed C-C in toluene (Cc1ccccc1) 431.1, C-Cl in CC(C)(C)c1cc(CCl)[nH]n1 294.1; ΔH 728.2 - 725.2 = 3.0 kJ/mol

CC(C)(C)c1cc(N)[nH]n1 + hydrogen peroxide (OO) -> Nc1cc(O)n[nH]1 + tert-butanol (CC(C)(C)O); broken C-C in CC(C)(C)c1cc(N)[nH]n1 438.2, O-O in hydrogen peroxide (OO) 209.5; formed C-O in Nc1cc(O)n[nH]1 490.6, C-O in tert-butanol (CC(C)(C)O) 402.1; ΔH 647.7 - 892.7 = -245.0 kJ/mol

CC(C)(C)c1cc(S)n[nH]1 + hydrogen chloride (Cl) -> CC(C)(C)c1cc(Cl)n[nH]1 + hydrogen sulfide (S); broken C-S in CC(C)(C)c1cc(S)n[nH]1 385.4, Cl-H in hydrogen chloride (Cl) 431.1; formed C-Cl in CC(C)(C)c1cc(Cl)n[nH]1 417.9, S-H in hydrogen sulfide (S) 380.5; ΔH 816.5 - 798.4 = 18.1 kJ/mol

CC(C)(C)c1ccn[nH]1 + hydrogen bromide (Br) -> bromomethane (CBr) + CC(C)c1ccn[nH]1; broken C-C in CC(C)(C)c1ccn[nH]1 318.0, Br-H in hydrogen bromide (Br) 364.7; formed C-Br in bromomethane (CBr) 293.5, C-H in CC(C)c1ccn[nH]1 358.0; ΔH 682.7 - 651.5 = 31.2 kJ/mol